Bonds broken and formed (computed, isolated molecules, 298.15 K, bond dissociation enthalpies in kJ/mol, from a machine-learned potential, ±1.8 kJ/mol)

C#CC(O)CC + S → C#CC(O)CCS + [H][H]
Broken: C-H in C#CC(O)CC 425.0, S-H in S 380.5
Formed: C-S in C#CC(O)CCS 314.0, H-H in [H][H] 435.4
ΔH = 805.5 - 749.4 = 56.1 kJ/mol